# Computed deprotonation enthalpies of CC(=O)Nc1cnc(N)nc1 (gas phase, 298.15 K, ±0.02 eV)

| ion formed | atom | deprotonation enthalpy (eV) |
| --- | --- | --- |
| CC(=O)[N-]c1cnc(N)nc1 | N | 14.853 |
| CC(=O)Nc1cnc([NH-])nc1 | N | 15.318 |
| [CH2-]C(=O)Nc1cnc(N)nc1 | C | 15.797 |